Conformers of C#C[C@@H]([C@@H](OC(N)=O)n1cncn1)[P@@](CC(=O)OC)c1cnsc1 (computed, isolated molecules, atoms numbered as in the SMILES, hydrogens last, ±0.1 kcal/mol)

| conformer | shape | relative energy (kcal/mol) |
| --- | --- | --- |
| 1 | C2-C3-C4-O5 173°; C3-C4-O5-C6 -159°; C4-O5-C6-N7 -180°; O5-C6-N7-H28 -172°; C3-C4-N9-C10 139° | 0.00 |
| 2 | C2-C3-C4-O5 -177°; C3-C4-O5-C6 -105°; C4-O5-C6-N7 -178°; O5-C6-N7-H28 176°; C3-C4-N9-C10 -30° | 2.52 |
| 3 | C2-C3-C4-O5 -49°; C3-C4-O5-C6 -79°; C4-O5-C6-N7 180°; O5-C6-N7-H28 -170°; C3-C4-N9-C10 114° | 4.16 |
| 4 | C2-C3-C4-O5 -50°; C3-C4-O5-C6 -80°; C4-O5-C6-N7 180°; O5-C6-N7-H28 -170°; C3-C4-N9-C10 114° | 5.84 |